## Computed bond strengths of CC(=O)OCC(=O)CC(=O)O (isolated molecules, 298.15 K, machine-learned potential, ±0.02 eV)

bond  radicals formed                                 bond dissociation enthalpy (eV)
C-C   methyl radical ([CH3]) + O=[C]OCC(=O)CC(=O)O    4.159
C-O   acetyl radical (C[C]=O) + [O]CC(=O)CC(=O)O      4.301
C-O   CC([O])=O + [CH2]C(=O)CC(=O)O                   3.561
C-C   [CH2]OC(C)=O + O=[C]CC(=O)O                     3.630
C-C   CC(=O)OC[C]=O + [CH2]C(=O)O                     3.451
C-C   [CH2]C(=O)COC(C)=O + O=[C]O                     3.728
C-O   CC(=O)OCC(=O)C[C]=O + hydroxyl radical ([OH])   4.765
C-H   [CH2]C(=O)OCC(=O)CC(=O)O + hydrogen atom ([H])  4.293
C-H   CC(=O)O[CH]C(=O)CC(=O)O + hydrogen atom ([H])   3.896
C-H   CC(=O)OCC(=O)[CH]C(=O)O + hydrogen atom ([H])   4.038
O-H   CC(=O)OCC(=O)CC([O])=O + hydrogen atom ([H])    4.794